**Reaction thermochemistry (calculated, gas phase, 298.15 K, ±0.9 kcal/mol)**

reaction: type | reaction enthalpy (kcal/mol) | Gibbs energy of reaction (kcal/mol)
CN(C)c1ccc2ccc(S)cc2n1 + chlorine, ClCl ⇌ CN(C)c1cc(Cl)c2ccc(S)cc2n1 + hydrogen chloride, Cl: chlorination of the aromatic ring | -29.7 | -29.2
CN(C)c1ccc2ccc(S)cc2n1 + nitric acid, O[N+](=O)[O-] ⇌ CN(C)c1nc2cc(S)ccc2cc1[N+](=O)[O-] + water, O: nitration of the aromatic ring with nitric acid | -24.0 | -21.7
CN(C)c1ccc2ccc(S)nc2c1 + chlorine, ClCl ⇌ CN(C)c1ccc2ccc(S)nc2c1Cl + hydrogen chloride, Cl: chlorination of the aromatic ring | -24.4 | -23.1
CN(C)c1ccc2ccc(S)nc2c1 + nitric acid, O[N+](=O)[O-] ⇌ CN(C)c1ccc2c([N+](=O)[O-])cc(S)nc2c1 + water, O: nitration of the aromatic ring with nitric acid | -25.7 | -24.5
CN(C)c1ccc2ccc([N+](=O)[O-])cc2n1 + 3 hydrogen, [H][H] ⇌ CN(C)c1ccc2ccc(N)cc2n1 + 2 water, O: reduction of the nitro group with hydrogen | -109.6 | -106.3
CN(C)c1ccc2ccc([N+](=O)[O-])cc2n1 + nitric acid, O[N+](=O)[O-] ⇌ CN(C)c1cc([N+](=O)[O-])c2ccc([N+](=O)[O-])cc2n1 + water, O: nitration of the aromatic ring with nitric acid | -24.8 | -23.5